**Computed effects of one substituent (isolated molecules, 298.15 K, from a machine-learned potential, ±0.5 kcal/mol)**

Bond dissociation enthalpy:

substituent,molecule,product,bond dissociation enthalpy (kcal/mol)
tert-butyl,CC(C)(C)c1cccc(C(=O)OCF)c1,CC(C)(C)c1c[c]cc(C(=O)OCF)c1 + [H],112.8
benzyl,O=C(OCF)c1cccc(Cc2ccccc2)c1,O=C(OCF)c1c[c]cc(Cc2ccccc2)c1 + [H],112.9
acetamido,CC(=O)Nc1cccc(C(=O)OCF)c1,CC(=O)Nc1c[c]cc(C(=O)OCF)c1 + [H],113.0
mercapto,O=C(OCF)c1cccc(S)c1,O=C(OCF)c1c[c]cc(S)c1 + [H],113.1
acetoxy,CC(=O)Oc1cccc(C(=O)OCF)c1,CC(=O)Oc1c[c]cc(C(=O)OCF)c1 + [H],113.3
chloro,O=C(OCF)c1cccc(Cl)c1,O=C(OCF)c1c[c]cc(Cl)c1 + [H],113.4
carboxy,O=C(O)c1cccc(C(=O)OCF)c1,O=C(O)c1c[c]cc(C(=O)OCF)c1 + [H],113.6
trifluoromethyl,O=C(OCF)c1cccc(C(F)(F)F)c1,O=C(OCF)c1c[c]cc(C(F)(F)F)c1 + [H],113.8

Deprotonation enthalpy:

substituent,molecule,product,deprotonation enthalpy (kcal/mol)
nitro,NC(CC1CC1)C[N+](=O)[O-],NC([CH-][N+](=O)[O-])CC1CC1,351.2
formyl,NC(CC=O)CC1CC1,NC([CH-]C=O)CC1CC1,360.3
methylsulfonyl,CS(=O)(=O)CC(N)CC1CC1,CS(=O)(=O)[CH-]C(N)CC1CC1,363.0
acetyl,CC(=O)CC(N)CC1CC1,CC(=O)[CH-]C(N)CC1CC1,363.1
carboxy,NC(CC(=O)O)CC1CC1,NC([CH-]C(=O)O)CC1CC1,366.3
methoxycarbonyl,COC(=O)CC(N)CC1CC1,COC(=O)[CH-]C(N)CC1CC1,368.2
cyano,N#CCC(N)CC1CC1,N#C[CH-]C(N)CC1CC1,369.9
carbamoyl,NC(=O)CC(N)CC1CC1,NC(=O)[CH-]C(N)CC1CC1,372.2

Proton affinity:

substituent,molecule,product,proton affinity (kcal/mol)
cyano,Cc1cnc(C#N)nc1,Cc1cnc(C#N)[nH+]c1,202.6
nitro,Cc1cnc([N+](=O)[O-])nc1,Cc1cnc([N+](=O)[O-])[nH+]c1,204.4
chloro,Cc1cnc(Cl)nc1,Cc1cnc(Cl)[nH+]c1,211.1
phenyl,Cc1cnc(-c2ccccc2)nc1,Cc1cnc(-c2ccccc2)[nH+]c1,223.0
hydroxymethyl,Cc1cnc(CO)nc1,Cc1cnc(CO)[nH+]c1,223.1
tert-butyl,Cc1cnc(C(C)(C)C)nc1,Cc1cnc(C(C)(C)C)[nH+]c1,225.4
dimethylamino,Cc1cnc(N(C)C)nc1,Cc1cnc(N(C)C)[nH+]c1,229.2
acetamido,CC(=O)Nc1ncc(C)cn1,CC(=O)Nc1ncc(C)c[nH+]1,229.7